Conformers (calculated, isolated molecules, atoms numbered as in the SMILES, hydrogens last, machine-learned potential, ±0.4 kJ/mol)

O=C(NCCc1ccccc1)NCC(F)(F)F

conformer: shape | relative energy (kJ/mol)
1: O1-C2-N3-C4 -15°; C2-N3-C4-C5 -71°; N3-C4-C5-C6 -55°; C4-C5-C6-C7 95°; O1-C2-N12-C13 10° | 0.0
2: O1-C2-N3-C4 13°; C2-N3-C4-C5 74°; N3-C4-C5-C6 58°; C4-C5-C6-C7 84°; O1-C2-N12-C13 13° | 2.1
3: O1-C2-N3-C4 154°; C2-N3-C4-C5 112°; N3-C4-C5-C6 -65°; C4-C5-C6-C7 92°; O1-C2-N12-C13 4° | 6.3
4: O1-C2-N3-C4 12°; C2-N3-C4-C5 -172°; N3-C4-C5-C6 -59°; C4-C5-C6-C7 105°; O1-C2-N12-C13 4° | 6.7

O=C(NCCl)NCC1CC1

1: O1-C2-N3-C4 178°; C2-N3-C4-Cl5 73°; O1-C2-N6-C7 8°; C2-N6-C7-C8 77°; N6-C7-C8-C9 150° | 0.0
2: O1-C2-N3-C4 179°; C2-N3-C4-Cl5 72°; O1-C2-N6-C7 7°; C2-N6-C7-C8 -177°; N6-C7-C8-C9 -81° | 0.6
3: O1-C2-N3-C4 176°; C2-N3-C4-Cl5 73°; O1-C2-N6-C7 3°; C2-N6-C7-C8 -95°; N6-C7-C8-C9 151° | 2.7
4: O1-C2-N3-C4 -15°; C2-N3-C4-Cl5 -85°; O1-C2-N6-C7 -167°; C2-N6-C7-C8 -76°; N6-C7-C8-C9 107° | 6.5
5: O1-C2-N3-C4 18°; C2-N3-C4-Cl5 85°; O1-C2-N6-C7 -159°; C2-N6-C7-C8 67°; N6-C7-C8-C9 84° | 7.1

O=C(NCO)NCC1CC1

1: O1-C2-N3-C4 7°; C2-N3-C4-O5 63°; N3-C4-O5-H14 -67°; O1-C2-N6-C7 10°; C2-N6-C7-C8 77°; hydrogen bond O5-H···O1 2.27 Å | 0.0
2: O1-C2-N3-C4 10°; C2-N3-C4-O5 62°; N3-C4-O5-H14 -68°; O1-C2-N6-C7 164°; C2-N6-C7-C8 -177°; hydrogen bond O5-H···O1 2.26 Å | 5.9
3: O1-C2-N3-C4 -158°; C2-N3-C4-O5 -76°; N3-C4-O5-H14 -54°; O1-C2-N6-C7 -9°; C2-N6-C7-C8 -91°; hydrogen bond N6-H···O5 2.18 Å | 7.8
4: O1-C2-N3-C4 158°; C2-N3-C4-O5 76°; N3-C4-O5-H14 54°; O1-C2-N6-C7 6°; C2-N6-C7-C8 93°; hydrogen bond N6-H···O5 2.15 Å | 11.1
5: O1-C2-N3-C4 -154°; C2-N3-C4-O5 -77°; N3-C4-O5-H14 -54°; O1-C2-N6-C7 -2°; C2-N6-C7-C8 103°; hydrogen bond N6-H···O5 2.15 Å | 11.5

O=C(NCS)NCC(F)(F)F

1: O1-C2-N3-C4 10°; C2-N3-C4-S5 73°; N3-C4-S5-H15 -70°; O1-C2-N6-C7 10°; C2-N6-C7-C8 96° | 0.0
2: O1-C2-N3-C4 -11°; C2-N3-C4-S5 -73°; N3-C4-S5-H15 70°; O1-C2-N6-C7 0°; C2-N6-C7-C8 117° | 0.7
3: O1-C2-N3-C4 156°; C2-N3-C4-S5 81°; N3-C4-S5-H15 54°; O1-C2-N6-C7 3°; C2-N6-C7-C8 -122° | 8.6
4: O1-C2-N3-C4 158°; C2-N3-C4-S5 78°; N3-C4-S5-H15 52°; O1-C2-N6-C7 9°; C2-N6-C7-C8 95° | 9.6
5: O1-C2-N3-C4 -10°; C2-N3-C4-S5 177°; N3-C4-S5-H15 -68°; O1-C2-N6-C7 -3°; C2-N6-C7-C8 121° | 10.5